# Isomers (computed, gas phase, 298.15 K)

## C13H16F2N2 (±0.03 eV)

isomer,ΔH relative to the lowest isomer listed (eV)
FC(F)/C(=C/N1CCCCC1)c1ccccn1,1.026
Cc1ccc(C(F)(F)C(C)(C)C)c2cn[nH]c12,0.000

## C10H17NO4 (±0.011 eV)

isomer,ΔH relative to the lowest isomer listed (eV)
CC(C)(C)[C@]1(C(=O)O)C[C@H](/C=N\O)CO1,0.016
CC(C)(C)[C@]1(C(=O)O)C[C@@H](/C=N\O)CO1,0.014
CC(C)(C)[C@]1(C(=O)O)C[C@@H](/C=N/O)CO1,0.005
CC(C)(C)[C@]1(C(=O)O)C[C@H](/C=N/O)CO1,0.000

## C7H12O (±0.008 eV)

isomer,ΔH relative to the lowest isomer listed (eV)
C=CC/C=C(/C)CO,0.015
C=CC/C=C(\C)CO,0.000

## C18H24N4OS (±0.015 eV)

isomer,ΔH relative to the lowest isomer listed (eV)
c1cc2[nH]c(OC[C@]34CCCC[C@@]35CCCC[C@@H]5CS4)nc2nn1,1.252
c1cc2[nH]c(OC[C@]34CCCC[C@@]35CCCC[C@H]5CS4)nc2nn1,0.199
c1cc2[nH]c(OC[C@]34CCCC[C@]35CCCC[C@@H]5CS4)nc2nn1,0.012
c1cc2[nH]c(OC[C@]34CCCC[C@]35CCCC[C@H]5CS4)nc2nn1,0.000

## C12H15N7O3 (±0.014 eV)

isomer,ΔH relative to the lowest isomer listed (eV)
NCc1nn(C(=O)O[C@H]2CCc3nc[nH]c3C2)nc1/C=N\O,0.140
NCc1nn(C(=O)O[C@H]2CCc3nc[nH]c3C2)nc1/C=N/O,0.000

## C6H10NO3P (±0.009 eV)

isomer,ΔH relative to the lowest isomer listed (eV)
CP(C)/C=C/[C@H](C=O)[N+](=O)[O-],0.022
CP(C)/C=C\[C@H](C=O)[N+](=O)[O-],0.000

## C8H16O5 (±0.02 eV)

isomer,ΔH relative to the lowest isomer listed (eV)
COCCC(OC)(OC)C(=O)OC,0.920
COCC(CC(=O)OC)(OC)OC,0.782
COC(=O)C(CCCO)(OC)OC,0.545
COCC(CCC(=O)O)(OC)OC,0.340
COC(=O)CC(CCO)(OC)OC,0.301
COCCC(CC(=O)O)(OC)OC,0.282
COC(CCO)(COC(C)=O)OC,0.149
COC(CCCO)(OC)OC(C)=O,0.000

## C10H17NO2 (±0.01 eV)

isomer,ΔH relative to the lowest isomer listed (eV)
O=C[C@H]1CC[C@@]2(O)CCNCC[C@@H]12,0.234
O=C[C@H]1CC[C@]2(O)CCNCC[C@H]12,0.166
O=C[C@H]1CC[C@]2(O)CCNCC[C@@H]12,0.068
O=C[C@H]1CC[C@@]2(O)CCNCC[C@H]12,0.000